Computed isomers (isolated molecules, 298.15 K):

C5H11NO2 (±0.016 eV):

isomer: ΔH relative to the lowest isomer listed (eV)
C[C@H](CO)CC(N)=O: 0.000
CN(C)C[C@H](O)C=O: 1.538
COCN1CCCO1: 3.127

C6H14BNO3 (±0.009 eV):

COC/C=C/N(C)CB(O)O: 0.000
COC/C=C\N(C)CB(O)O: 0.043

C11H22N4O2 (±0.03 eV):

O=C(NC1CNCCCNC1)N[C@H]1CCOC1: 0.000
N[C@]12CCC[C@]3(NO)NCC[C@@]31CCN[C@H]2O: 0.857
CC(=O)N[C@H]1C[C@H](NO)C[C@@H]2NCC[C@H]2CN1: 0.884